Isomers (calculated, gas phase, 298.15 K):

**C2H5NO3S (±0.17 kcal/mol)**

isomer: ΔH relative to the lowest isomer listed (kcal/mol)
CS(=O)(=O)/C=N/O: 0.0
CS(=O)(=O)/C=N\O: 2.2

**C13H15F (±0.2 kcal/mol)**

Cc1ccc([C@H]2CCC=C[C@@H]2F)cc1: 0.0
Cc1ccc([C@H]2CCC=C[C@H]2F)cc1: 0.5

**C16H20N6O (±1 kcal/mol)**

Cc1ccc(/C=N/O)c(/C=N/c2ccc(N)c(N(C)C)n2)c1N: 0.0
c1cnnc(/N=N/[C@H]2CCCC[C@@H]3COc4nc[nH]c4[C@@H]3C2)c1: 26.3
NNCCc1cccc2ccc([C@H](CO)Cc3nn[nH]n3)cc12: 4.5

**C9H14O2 (±0.2 kcal/mol)**

C=C[C@]12CCCO[C@H]1OCC2: 0.0
C=C[C@]12CCCO[C@@H]1OCC2: 6.8

**C15H24N2OS2 (±0.3 kcal/mol)**

CN(C)[C@]1(C[C@@H]2CCc3nscc3OC2)CCCSC1: 1.3
CN(C)[C@]1(C[C@H]2CCc3nscc3OC2)CCCSC1: 0.0

**C5H9NO2 (±0.18 kcal/mol)**

O[C@H]1C[C@@H]2NC[C@@H]2O1: 1.6
O[C@H]1C[C@@H]2NC[C@H]2O1: 32.8
O[C@H]1C[C@H]2NC[C@H]2O1: 0.0
O[C@H]1C[C@H]2NC[C@@H]2O1: 32.3

**C7H11NO (±0.19 kcal/mol)**

C=C(/C=C/CN)[C@H]1CO1: 0.0
C=C(/C=C\CN)[C@H]1CO1: 3.7

**C11H18 (±0.2 kcal/mol)**

C=C[C@H]1C[C@H]2CCCCC[C@H]21: 0.8
C=C[C@H]1C[C@@H]2CCCCC[C@H]21: 2.4
C=C[C@H]1C[C@@H]2CCCCC[C@@H]21: 0.0
C=C[C@H]1C[C@H]2CCCCC[C@@H]21: 1.0